# Conformers, calculated (isolated molecules, atoms numbered as in the SMILES, hydrogens last, machine-learned potential, ±0.1 kcal/mol)

## C=C[C@@H](C#CC)OC/C=C/OC

conformer: shape | energy above the lowest (kcal/mol)
- 1: C1-C2-C3-C4 121°; C2-C3-O7-C8 71°; C3-O7-C8-C9 69°; O7-C8-C9-C10 -118°; C9-C10-O11-C12 0° | 0.00
- 2: C1-C2-C3-C4 6°; C2-C3-O7-C8 168°; C3-O7-C8-C9 177°; O7-C8-C9-C10 114°; C9-C10-O11-C12 1° | 0.04
- 3: C1-C2-C3-C4 2°; C2-C3-O7-C8 -66°; C3-O7-C8-C9 -176°; O7-C8-C9-C10 -115°; C9-C10-O11-C12 -1° | 0.11
- 4: C1-C2-C3-C4 4°; C2-C3-O7-C8 -69°; C3-O7-C8-C9 174°; O7-C8-C9-C10 115°; C9-C10-O11-C12 2° | 0.18
- 5: C1-C2-C3-C4 116°; C2-C3-O7-C8 175°; C3-O7-C8-C9 -177°; O7-C8-C9-C10 -114°; C9-C10-O11-C12 0° | 0.29

## C=C[C@@H](C#CC)OC/C=C\OC

- 1: C1-C2-C3-C4 5°; C2-C3-O7-C8 166°; C3-O7-C8-C9 -71°; O7-C8-C9-C10 113°; C9-C10-O11-C12 178° | 0.00
- 2: C1-C2-C3-C4 6°; C2-C3-O7-C8 169°; C3-O7-C8-C9 -179°; O7-C8-C9-C10 127°; C9-C10-O11-C12 -166° | 0.56
- 3: C1-C2-C3-C4 4°; C2-C3-O7-C8 -67°; C3-O7-C8-C9 -179°; O7-C8-C9-C10 -134°; C9-C10-O11-C12 161° | 0.76
- 4: C1-C2-C3-C4 3°; C2-C3-O7-C8 -68°; C3-O7-C8-C9 179°; O7-C8-C9-C10 -137°; C9-C10-O11-C12 161° | 0.78
- 5: C1-C2-C3-C4 117°; C2-C3-O7-C8 173°; C3-O7-C8-C9 179°; O7-C8-C9-C10 127°; C9-C10-O11-C12 -166° | 0.94

## C=COS(=O)(=O)O

- 1: C1-C2-O3-S4 -157°; C2-O3-S4-O5 -172°; O3-S4-O7-H11 81° | 0.00
- 2: C1-C2-O3-S4 140°; C2-O3-S4-O5 172°; O3-S4-O7-H11 100° | 0.84
- 3: C1-C2-O3-S4 -4°; C2-O3-S4-O5 180°; O3-S4-O7-H11 81° | 1.53
- 4: C1-C2-O3-S4 -179°; C2-O3-S4-O5 69°; O3-S4-O7-H11 -86° | 1.90
- 5: C1-C2-O3-S4 1°; C2-O3-S4-O5 -68°; O3-S4-O7-H11 86° | 2.37

## COc1nc(N)c(C)[nH]1

- 1: C1-O2-C3-N4 1°; N4-C5-N6-H13 -60° | 0.00
- 2: C1-O2-C3-N4 179°; N4-C5-N6-H13 108° | 5.75

## CS[C@@H]1COC(=O)C1

conformer: shape; energy above the lowest (kcal/mol)
- 1: C1-S2-C3-C4 58°; 0.00
- 2: C1-S2-C3-C4 -68°; 0.05
- 3: C1-S2-C3-C4 -175°; 0.14
- 4: C1-S2-C3-C4 -178°; 0.51
- 5: C1-S2-C3-C4 67°; 0.55

## C=C(C)CC=C=CS(C)(=O)=O

conformer: shape | energy above the lowest (kcal/mol)
- 1: C1-C2-C4-C5 108°; C2-C4-C5-C6 114°; C6-C7-S8-C9 -108° | 0.00
- 2: C1-C2-C4-C5 -106°; C2-C4-C5-C6 20°; C6-C7-S8-C9 107° | 0.20
- 3: C1-C2-C4-C5 -105°; C2-C4-C5-C6 10°; C6-C7-S8-C9 -101° | 0.84
- 4: C1-C2-C4-C5 111°; C2-C4-C5-C6 113°; C6-C7-S8-C9 -54° | 2.35